Distorted molecules: calculated positions (Å), relaxed positions (Å), forces (eV/Å, ±0.009) and work on the way back, half of force times distance (eV); atoms in the order of the SMILES, hydrogens last

## COC[C@H](N)[C@@H]1CO1

19
positions, relaxed positions, forces, work
C -1.52 2.68 0.14 -1.39 2.76 0.16 4.15 2.69 6.58 0.44
O -1.50 1.35 0.71 -1.16 1.45 0.62 3.94 1.24 -3.28 0.88
C -0.47 0.75 -0.33 -0.48 0.68 -0.35 -1.00 0.31 1.22 -0.02
C -0.14 -0.50 0.26 -0.18 -0.68 0.27 -2.96 -9.17 0.28 0.89
N 0.56 -0.66 1.51 0.63 -0.61 1.47 0.64 4.28 0.15 0.13
C 0.36 -1.62 -0.79 0.48 -1.55 -0.77 9.28 0.57 20.64 0.78
C 1.42 -2.52 -0.53 1.44 -2.59 -0.42 -0.44 4.72 8.58 0.30
O 1.97 -1.42 -0.97 1.88 -1.34 -0.95 0.28 3.17 -2.20 0.09
H -0.35 3.30 -0.04 -0.45 3.27 -0.06 -3.25 -2.31 0.26 0.19
H -2.07 2.71 -0.68 -2.02 2.77 -0.73 -2.37 0.36 -3.78 0.05
H -1.89 3.30 1.01 -1.90 3.30 0.96 -0.12 -0.40 -1.54 0.04
H -1.16 0.57 -1.14 -1.11 0.57 -1.24 0.58 0.31 -0.78 0.05
H 0.56 1.20 -0.59 0.46 1.16 -0.64 -2.07 0.67 0.52 0.08
H -1.18 -1.19 0.49 -1.14 -1.15 0.53 1.75 2.25 -0.52 0.07
H 1.47 -0.21 1.22 1.55 -0.25 1.21 -0.49 -0.79 1.06 -0.01
H 0.10 0.15 2.07 0.22 0.05 2.10 1.14 -1.90 -0.60 0.15
H 0.04 -1.42 -1.50 -0.07 -1.66 -1.70 -8.96 4.08 -20.29 2.03
H 1.39 -3.28 -0.99 1.57 -3.43 -1.09 0.34 -9.86 -6.71 1.11
H 1.68 -2.70 0.51 1.67 -2.75 0.62 -0.44 -0.22 0.40 0.03

Sum of the work: 7.29 eV. Energy above the relaxed shape: 7.44 eV

## C(=C/c1ccncc1)/Cc1ccco1

25
positions, relaxed positions, forces, work
C 0.70 -1.22 1.28 0.71 -1.21 1.27 -0.48 0.40 0.95 -0.01
C 0.26 -0.11 1.91 0.29 -0.12 1.93 0.43 -2.52 2.63 0.05
C 0.18 1.21 1.39 0.17 1.25 1.39 -0.36 1.46 -0.70 0.03
C 0.51 2.34 2.16 0.50 2.34 2.20 0.28 -0.88 1.66 0.03
C 0.37 3.61 1.69 0.39 3.62 1.68 0.29 0.02 -0.49 0.01
N -0.03 3.89 0.46 -0.03 3.90 0.45 -0.76 -0.31 -1.03 0.00
C -0.38 2.84 -0.29 -0.37 2.85 -0.31 -0.02 -0.61 -0.48 0.00
C -0.30 1.47 0.11 -0.29 1.53 0.11 0.41 2.42 0.55 0.07
C 1.18 -1.24 -0.12 1.19 -1.26 -0.15 0.17 -1.56 -1.16 0.03
C 0.15 -1.82 -1.08 0.17 -1.82 -1.08 1.97 0.87 0.26 0.02
C -1.16 -2.02 -0.96 -1.16 -2.06 -0.97 -0.88 -0.75 -0.63 0.02
C -1.58 -2.57 -2.21 -1.58 -2.57 -2.24 -0.37 -0.41 -1.40 0.02
C -0.50 -2.63 -3.03 -0.48 -2.59 -3.02 0.97 1.21 1.72 0.04
O 0.62 -2.10 -2.34 0.61 -2.13 -2.33 -1.47 -0.87 0.07 0.02
H 0.73 -2.18 1.84 0.72 -2.14 1.81 -0.02 0.78 -0.50 0.02
H 0.04 -0.24 3.03 0.03 -0.23 2.97 0.23 0.37 -1.90 0.06
H 0.86 2.21 3.19 0.85 2.19 3.21 -0.18 -0.11 -0.53 0.00
H 0.63 4.46 2.29 0.65 4.48 2.30 0.15 0.38 0.50 0.01
H -0.77 3.06 -1.30 -0.72 3.08 -1.31 0.26 -0.05 0.54 0.00
H -0.59 0.71 -0.55 -0.61 0.74 -0.56 -0.47 -0.87 -0.76 0.00
H 2.07 -1.91 -0.19 2.08 -1.89 -0.20 -0.42 0.51 0.03 0.00
H 1.44 -0.28 -0.52 1.49 -0.27 -0.49 0.30 0.47 0.20 0.01
H -1.78 -1.89 -0.11 -1.76 -1.90 -0.09 -0.16 0.21 0.66 0.00
H -2.57 -2.86 -2.55 -2.57 -2.88 -2.53 0.18 0.07 0.41 0.00
H -0.30 -2.90 -4.03 -0.29 -2.89 -4.04 -0.04 -0.24 -0.62 0.00

Sum of the work: 0.45 eV. Energy above the relaxed shape: 0.45 eV

## Nc1ccc(COC(=O)OCO)cc1

25
positions, relaxed positions, forces, work
N 2.17 -1.59 3.52 2.07 -1.74 3.49 -3.23 -2.05 1.09 0.30
C 1.56 -0.81 2.44 1.61 -0.89 2.49 5.73 -9.23 -2.02 0.46
C 1.97 -1.47 1.14 1.87 -1.18 1.14 -7.94 13.42 1.62 2.34
C 1.54 -0.26 0.16 1.47 -0.30 0.15 0.88 -5.51 -2.21 0.09
C 0.86 0.87 0.54 0.80 0.88 0.46 -0.40 -0.11 -4.08 0.17
C 0.25 1.79 -0.67 0.34 1.82 -0.61 5.44 0.29 1.62 0.30
O -1.09 1.62 -0.87 -1.06 1.63 -0.93 -1.71 0.32 -1.30 0.01
C -1.29 0.71 -1.85 -1.32 0.66 -1.78 -5.16 2.38 6.28 0.24
O -0.38 0.11 -2.18 -0.50 -0.03 -2.35 2.27 -4.22 -4.70 0.56
O -2.71 0.51 -1.81 -2.64 0.57 -1.95 3.24 0.81 -3.11 0.36
C -3.06 -0.42 -2.83 -3.02 -0.50 -2.84 -0.83 -3.20 -0.65 0.11
O -2.59 -0.38 -4.29 -2.63 -0.27 -4.14 1.17 1.57 3.50 0.33
C 0.62 1.11 1.88 0.55 1.17 1.80 -5.04 12.11 -8.80 0.89
C 0.91 0.30 2.70 0.94 0.30 2.80 1.71 -6.52 14.33 0.74
H 1.41 -1.49 4.35 1.55 -1.68 4.35 2.50 -0.90 -2.11 0.26
H 2.22 -2.69 3.17 2.20 -2.69 3.20 -0.40 3.79 1.61 0.03
H 2.63 -2.10 0.88 2.39 -2.09 0.88 4.23 -4.63 -1.22 -0.53
H 1.57 -0.62 -1.04 1.66 -0.54 -0.89 0.16 1.52 3.33 0.32
H 0.99 1.49 -1.65 0.92 1.70 -1.52 -2.35 1.48 2.81 0.42
H 0.36 2.84 -0.31 0.39 2.86 -0.27 0.16 -0.79 -0.72 -0.02
H -2.72 -1.41 -2.43 -2.60 -1.42 -2.44 -0.15 0.91 -0.73 -0.01
H -4.17 -0.44 -2.80 -4.10 -0.50 -2.80 1.05 0.29 -0.67 0.03
H -1.59 -0.21 -4.22 -1.67 -0.39 -4.16 -2.02 -0.59 -0.22 0.13
H 0.12 2.13 2.04 0.03 2.08 2.07 0.57 -1.57 0.29 0.02
H 0.77 0.37 4.01 0.75 0.54 3.84 0.13 0.44 -3.93 0.37

Sum of the work: 7.92 eV. Energy above the relaxed shape: 8.24 eV